Distorted molecules: calculated forces (hartree/bohr, ±0.00018) and positions (bohr); atoms in the order of the SMILES, hydrogens last

O=C(/C=C/[C@H](O)[C@H]1CO1)[N+](=O)[O-]

Energy above the relaxed shape: 0.0763 hartree

19
forces, positions
O 0.0451 -0.0925 0.0152 -3.010 4.410 3.250
C -0.0611 0.1051 0.0096 -2.036 2.263 3.769
C 0.0091 -0.0130 -0.0716 -1.283 0.243 2.233
C 0.0214 -0.0330 0.0162 -1.504 0.582 -0.348
C -0.1071 0.0886 0.0205 -0.595 -1.509 -2.390
O 0.0356 -0.0458 0.0202 0.128 -3.519 -1.123
C 0.0433 -0.0981 0.0504 1.182 -0.161 -4.073
C 0.0016 -0.0368 0.0375 3.823 -0.338 -3.506
O -0.0017 0.0066 -0.0142 2.769 -2.110 -5.224
N -0.0468 0.1064 -0.0868 -1.784 1.713 6.666
O 0.1005 -0.1824 0.0398 -0.720 -0.012 7.243
O -0.0462 0.0783 0.0498 -2.476 3.278 8.041
H -0.0019 -0.0029 0.0096 -0.438 -1.469 2.901
H -0.0056 0.0040 -0.0100 -2.170 2.404 -0.936
H 0.0300 0.0090 0.0022 -2.507 -1.935 -3.387
H 0.0025 -0.0043 0.0006 1.097 -4.542 -2.274
H -0.0398 0.0741 -0.0662 0.575 1.127 -5.221
H -0.0032 0.0065 -0.0035 4.386 -1.230 -1.725
H 0.0244 0.0302 -0.0193 5.174 0.845 -4.245

Bond to hydrogen, length, relaxed length, force on H away from its neighbour:
C3–H13 2.023 2.033 0.0048
C4–H14 2.027 2.050 0.0083
C5–H15 2.198 2.077 -0.0288
O6–H16 1.819 1.822 0.0034
C7–H17 1.829 2.049 0.1069
C8–H18 2.070 2.043 -0.0067
C8–H19 1.942 2.043 0.0427

C=C[C@H](C#N)OC/C=C\OC(F)(F)F

Energy above the relaxed shape: 0.2473 hartree

22
forces, positions
C -0.0014 0.0009 0.0020 1.553 -1.151 -7.046
C 0.0211 -0.0126 -0.0108 2.457 -0.944 -4.711
C 0.4242 -0.1534 0.1176 1.012 0.049 -2.486
C -0.7086 0.2366 -0.1904 -0.950 0.707 -3.033
N 0.2257 -0.0788 0.0585 -3.553 1.615 -3.714
O 0.0289 0.0175 0.0148 2.427 2.044 -1.422
C -0.0006 0.0005 0.0015 1.497 2.855 0.979
C 0.0014 -0.0002 -0.0008 1.980 0.921 2.983
C -0.0014 -0.0006 0.0002 0.197 -0.354 4.201
O 0.0004 0.0002 0.0000 -2.326 0.089 3.673
C 0.0002 -0.0004 -0.0003 -3.990 -1.416 4.888
F 0.0001 0.0001 0.0000 -3.623 -3.851 4.348
F -0.0003 0.0002 0.0000 -6.276 -0.767 4.176
F 0.0000 -0.0001 0.0004 -3.814 -1.184 7.391
H 0.0009 0.0005 0.0006 2.711 -1.907 -8.545
H -0.0009 -0.0002 0.0005 -0.353 -0.580 -7.512
H 0.0003 0.0001 0.0002 4.372 -1.505 -4.261
H 0.0103 -0.0110 0.0068 0.771 -1.467 -1.091
H -0.0004 0.0002 -0.0003 -0.510 3.310 0.856
H 0.0001 0.0001 -0.0006 2.535 4.579 1.383
H -0.0002 0.0000 0.0000 3.919 0.494 3.464
H 0.0001 0.0002 0.0000 0.568 -1.751 5.641

Bond to hydrogen, length, relaxed length, force on H away from its neighbour:
C1–H15 2.039 2.039 -0.0001
C1–H16 2.044 2.044 0.0007
C2–H17 2.046 2.046 0.0003
C3–H18 2.074 2.074 0.0114
C7–H19 2.062 2.062 0.0005
C7–H20 2.053 2.053 0.0000
C8–H21 2.043 2.043 -0.0002
C9–H22 2.040 2.040 -0.0001

COC(=O)/N=C/C=C\F

Energy above the relaxed shape: 0.0581 hartree

15
forces, positions
C 0.0000 -0.0005 0.0001 4.905 -0.813 -4.132
O -0.0008 0.0008 0.0008 3.315 0.768 -2.620
C 0.0028 -0.0029 -0.0026 1.562 -0.480 -1.324
O -0.0008 0.0015 0.0008 1.291 -2.742 -1.382
N -0.0028 0.0025 0.0026 0.121 1.291 0.095
C 0.0054 -0.0049 -0.0053 -1.645 0.269 1.397
C -0.0090 -0.0245 0.0040 -3.278 1.832 2.936
C -0.0081 -0.0614 -0.0022 -5.162 0.902 4.327
F 0.0228 0.1011 -0.0043 -5.831 -2.306 4.419
H 0.0001 0.0003 -0.0002 6.244 0.451 -5.025
H 0.0000 0.0000 0.0001 5.874 -2.185 -2.951
H -0.0001 0.0001 0.0000 3.788 -1.808 -5.540
H -0.0015 0.0009 0.0014 -1.954 -1.767 1.370
H -0.0019 0.0021 0.0018 -2.961 3.847 2.960
H -0.0061 -0.0151 0.0029 -6.424 2.003 5.491

Bond to hydrogen, length, relaxed length, force on H away from its neighbour:
C1–H10 2.046 2.046 0.0003
C1–H11 2.053 2.053 0.0001
C1–H12 2.054 2.054 0.0000
C6–H13 2.059 2.059 -0.0007
C7–H14 2.040 2.040 0.0018
C8–H15 2.040 2.040 -0.0027

C#CCC=C=CCC(C)=O

Energy above the relaxed shape: 0.0330 hartree

20
forces, positions
C -0.3446 0.0172 -0.0579 -6.988 1.231 4.260
C 0.2824 -0.0142 0.0475 -4.943 1.125 4.606
C 0.0004 -0.0005 -0.0004 -2.213 1.028 5.032
C -0.0004 -0.0010 0.0010 -0.802 2.783 3.274
C -0.0001 0.0005 -0.0001 0.935 2.004 1.700
C 0.0006 -0.0001 -0.0002 2.640 1.186 0.110
C -0.0001 -0.0002 0.0000 2.023 0.371 -2.532
C -0.0001 0.0002 0.0000 3.186 -2.158 -3.228
C -0.0002 0.0005 -0.0004 2.208 -3.357 -5.617
O 0.0001 -0.0002 0.0000 4.813 -3.133 -1.952
H 0.0615 -0.0028 0.0102 -9.162 1.333 3.899
H 0.0004 0.0000 0.0000 -1.827 1.554 6.988
H 0.0001 0.0007 0.0002 -1.535 -0.899 4.770
H 0.0001 0.0003 -0.0002 -1.290 4.769 3.355
H -0.0002 0.0001 0.0000 4.597 1.051 0.695
H 0.0000 0.0000 0.0000 2.760 1.739 -3.902
H 0.0000 0.0000 0.0000 -0.015 0.301 -2.832
H -0.0001 -0.0001 0.0000 3.400 -4.939 -6.147
H 0.0001 -0.0003 0.0003 2.128 -1.975 -7.143
H 0.0003 0.0000 0.0000 0.283 -4.022 -5.296

Bond to hydrogen, length, relaxed length, force on H away from its neighbour:
C1–H11 2.206 2.005 -0.0624
C3–H12 2.062 2.062 0.0001
C3–H13 2.060 2.060 -0.0006
C4–H14 2.047 2.047 0.0003
C6–H15 2.047 2.047 -0.0002
C7–H16 2.072 2.072 0.0000
C7–H17 2.061 2.061 0.0000
C9–H18 2.050 2.050 0.0000
C9–H19 2.060 2.060 -0.0004
C9–H20 2.062 2.062 -0.0003

Cc1ccc(/C=N/Cc2ccncc2)cc1

Energy above the relaxed shape: 0.2661 hartree

30
forces, positions
C 0.0528 -0.1337 0.1054 -9.508 -4.117 -0.011
C -0.0878 -0.0010 -0.0887 -6.629 -3.483 0.777
C -0.0250 -0.0320 -0.1447 -5.922 -2.742 3.207
C 0.2093 0.0435 0.0003 -3.763 -1.802 3.417
C -0.1249 -0.0350 -0.0185 -1.706 -1.769 1.357
C 0.0324 0.0651 0.0511 0.790 -1.138 1.868
N -0.0277 -0.0380 0.0087 2.310 -0.660 0.041
C 0.1104 0.0703 0.0249 4.698 -0.057 0.742
C -0.3012 -0.0770 -0.0397 5.656 2.542 -0.426
C 0.0901 0.0209 0.0239 3.639 3.960 -1.961
C -0.1492 -0.0330 0.0068 4.696 6.180 -3.184
N 0.1124 -0.0321 0.0345 6.884 7.152 -3.287
C -0.0045 -0.0082 0.0114 8.562 5.580 -2.077
C 0.2443 0.1342 -0.0545 7.819 3.194 -0.668
C -0.0826 0.0088 0.1144 -2.571 -2.563 -1.156
C 0.0939 0.0028 0.0144 -5.271 -3.296 -1.457
H 0.0065 0.0579 0.0256 -9.550 -6.379 -0.855
H -0.0312 0.0564 -0.0509 -10.560 -3.328 -1.351
H 0.0044 0.0096 -0.0337 -10.535 -4.392 1.892
H -0.1004 -0.0156 0.1174 -7.066 -2.944 4.535
H -0.0044 0.0083 0.0010 -2.942 -1.436 5.265
H -0.0095 -0.0369 -0.0663 1.275 -0.226 4.207
H -0.0373 0.0048 0.0113 6.391 -1.316 0.171
H -0.0065 -0.0278 -0.0118 4.941 0.604 2.788
H 0.0051 0.0031 -0.0037 1.656 3.455 -1.924
H -0.0022 -0.0071 -0.0041 3.273 7.412 -4.040
H -0.0217 -0.0050 -0.0013 10.603 6.121 -2.070
H 0.0082 -0.0132 0.0101 9.466 2.295 0.047
H 0.0565 -0.0023 -0.0687 -1.314 -2.582 -2.525
H -0.0104 0.0122 0.0251 -5.707 -4.090 -3.368

Bond to hydrogen, length, relaxed length, force on H away from its neighbour:
C1–H17 2.415 2.060 -0.0633
C1–H18 1.877 2.060 0.0775
C1–H19 2.180 2.057 -0.0327
C3–H20 1.764 2.046 0.1552
C4–H21 2.055 2.046 0.0006
C6–H22 2.557 2.074 -0.0756
C8–H23 2.186 2.063 -0.0346
C8–H24 2.164 2.077 -0.0204
C10–H25 2.047 2.041 -0.0058
C11–H26 2.068 2.046 -0.0010
C13–H27 2.111 2.045 -0.0223
C14–H28 2.008 2.045 0.0162
C15–H29 1.859 2.042 0.0888
C16–H30 2.115 2.045 -0.0251

NCC=C=CCC(F)F

Energy above the relaxed shape: 0.0761 hartree

18
forces, positions
N 0.0272 0.0313 -0.0176 -3.663 0.775 -4.158
C -0.0759 -0.0880 0.1548 -2.188 3.344 -3.745
C 0.0369 -0.0091 0.0030 0.021 3.021 -1.985
C -0.0118 0.0927 -0.0248 0.636 0.713 -1.013
C -0.0118 -0.0278 0.0199 1.472 -1.257 0.128
C 0.0266 0.0625 0.0137 0.433 -2.188 2.679
C 0.0164 -0.0717 0.0300 2.617 -2.110 4.531
F 0.0085 -0.0007 -0.0558 1.892 -2.639 7.148
F -0.0388 0.0346 0.0213 4.492 -4.018 3.754
H -0.0147 0.0353 0.0261 -2.585 -0.715 -4.999
H -0.0041 -0.0205 0.0092 -4.188 0.395 -2.393
H 0.0172 -0.0208 -0.0184 -3.586 4.707 -2.792
H 0.0433 0.0589 -0.1492 -1.806 3.880 -5.372
H -0.0266 -0.0460 0.0061 1.333 4.842 -1.825
H 0.0090 -0.0118 0.0000 2.742 -2.423 -0.919
H -0.0086 -0.0221 0.0050 -0.477 -3.946 2.498
H 0.0004 -0.0184 -0.0138 -0.797 -0.663 3.500
H 0.0071 0.0217 -0.0096 3.670 -0.439 4.781

Bond to hydrogen, length, relaxed length, force on H away from its neighbour:
N1–H10 2.022 1.912 -0.0447
N1–H11 1.880 1.912 0.0139
C2–H12 2.173 2.063 -0.0322
C2–H13 1.755 2.062 0.1657
C3–H14 2.250 2.051 -0.0523
C5–H15 2.017 2.047 0.0125
C6–H16 1.988 2.061 0.0230
C6–H17 2.124 2.057 -0.0188
C7–H18 1.991 2.057 0.0208